**Isomers (computed, gas phase, 298.15 K, machine-learned potential, ±0.015 eV)**

C16H20N2O2S

isomer: enthalpy above the lowest of these (eV)
NC[C@@]1(Sc2ccc3ccccc3c2)CC[C@@H](NO)OC1: 0.066
NC[C@@]1(Sc2ccc3ccccc3c2)CC[C@H](NO)OC1: 0.000

C17H27BrN4O2

CN[C@@H](C[C@@H](O)N[C@@H]1NCC[C@@H]1[C@@H](C)Br)c1ccc(C(C)=O)nc1: 0.239
CN[C@@H](C[C@@H](O)N[C@H]1NCC[C@@H]1[C@H](C)Br)c1ccc(C(C)=O)nc1: 0.108
CN[C@@H](C[C@@H](O)N[C@H]1NCC[C@@H]1[C@@H](C)Br)c1ccc(C(C)=O)nc1: 0.056
CN[C@@H](C[C@@H](O)N[C@@H]1NCC[C@H]1[C@@H](C)Br)c1ccc(C(C)=O)nc1: 0.000

C18H19N3O2

O=C(Oc1cncnc1/C=N\c1ccccc1)C1CCCCC1: 0.255
O=C(Oc1cncnc1/C=N/c1ccccc1)C1CCCCC1: 0.000

C6H12N2O4

COC(=O)CNC(=O)[C@@H](N)OC: 0.744
COCOC(=O)[C@@H](N)NC(C)=O: 0.710
CN(C)COC(=O)[C@@H](N)C(=O)O: 0.501
COCNC(=O)[C@@H](N)OC(C)=O: 0.449
COC(=O)COC(=O)NCCN: 0.314
COCOC(=O)NCNC(C)=O: 0.195
CC(=O)OCNC(=O)[C@@H](N)CO: 0.175
CC(=O)OCNC(=O)OCCN: 0.000